Torsional energies, computed (gas phase, the rest relaxed at each angle, atoms numbered as in the SMILES, hydrogens last, from a machine-learned potential, ±0.1 kcal/mol)

O=C1OC[C@@H]1c1ccc([N+](=O)[O-])cc1:

C8-C9-N10-O11 angle (degrees),torsional energy (kcal/mol)
0,0.0
30,0.9
60,3.7
90,5.5
120,3.6
150,0.9
180,0.0
210,0.9
240,3.6
270,5.5
300,3.6
330,0.9

OCCBr:

O1-C2-C3-Br4 angle (degrees),torsional energy (kcal/mol)
0,7.2
30,3.6
60,0.0
90,2.0
120,5.1
150,3.3
180,1.5
210,3.3
240,5.1
270,2.0
300,0.0
330,3.6

C=C(C)[C@@H](O)Cl:

C1-C2-C4-O5 angle (degrees),torsional energy (kcal/mol)
0,0.0
30,1.3
60,3.6
90,1.9
120,0.3
150,1.2
180,3.6
210,2.2
240,1.0
270,1.5
300,2.9
330,1.6